Calculated deprotonation enthalpies of O=C(O)CC(F)C(F)F (gas phase, 298.15 K, machine-learned potential, ±2 kJ/mol)

ion formed,atom,deprotonation enthalpy (kJ/mol)
O=C([O-])CC(F)C(F)F,O,1388.2
O=C(O)[CH-]C(F)C(F)F,C,1463.0